Distorted molecules: calculated positions (Å) and forces (eV/Å, ±0.009); atoms in the order of the SMILES, hydrogens last

## C=C(C)C1=CCC[C@@H]1[S@](C)=O

Energy above the relaxed shape: 7.650 eV

25
positions, forces
C 0.057 2.538 -1.080 -1.662 -8.737 4.998
C -0.349 1.809 0.179 0.722 3.215 -3.892
C -0.744 2.828 1.299 2.349 -2.545 1.375
C -0.581 0.236 0.328 4.003 9.958 -4.638
C -0.914 -0.096 1.486 -2.621 -3.178 7.812
C -0.996 -1.642 1.457 -0.165 1.515 -1.166
C -0.418 -1.798 0.004 -8.656 -0.982 -1.721
C 0.102 -0.627 -0.707 -9.576 1.267 0.015
S 1.670 -0.657 -0.650 7.561 3.419 -1.510
C 1.883 -1.657 -2.001 2.560 2.360 -4.215
O 2.174 -1.440 0.438 0.252 -1.458 2.871
H 0.182 3.495 -0.979 0.686 5.203 0.104
H 0.560 1.910 -1.774 0.059 0.081 -1.084
H -0.300 2.509 2.339 0.426 0.935 -1.926
H -0.625 3.908 1.119 -0.168 -0.822 -0.151
H -1.663 2.474 1.599 -3.048 0.383 0.145
H -1.117 0.583 2.487 0.367 -1.831 -3.122
H -1.982 -2.116 1.694 0.544 0.725 -0.818
H -0.333 -2.155 2.079 1.364 -0.361 1.393
H -0.270 -2.753 -0.103 2.823 -5.075 -1.059
H -1.522 -1.964 -0.792 2.219 0.552 2.345
H -0.419 -0.289 -1.764 1.776 -1.258 2.332
H 2.961 -1.906 -1.952 -0.222 0.627 -0.349
H 1.499 -2.613 -1.995 -1.949 -1.784 0.015
H 1.691 -0.954 -2.988 0.359 -2.206 2.249

## CN(/C=C\c1ccc(C(F)(F)F)cc1)CF

Energy above the relaxed shape: 2.393 eV

27
positions, forces
C 0.311 0.281 -2.398 2.967 0.662 0.255
N -0.774 -0.578 -2.316 -4.623 0.049 -2.345
C -0.829 -1.701 -1.602 1.582 -2.463 5.188
C -0.360 -1.879 -0.274 -1.238 2.667 -2.452
C -0.015 -0.733 0.672 1.034 -5.939 -0.770
C -0.605 0.451 0.721 -3.174 3.771 -4.016
C -0.222 1.444 1.592 0.495 -1.808 1.218
C 0.716 1.036 2.581 -1.529 5.362 -0.902
C 1.075 2.071 3.649 2.705 0.479 -4.123
F 0.365 1.943 4.655 -2.521 -0.444 4.122
F 0.858 3.346 3.169 0.574 -0.887 0.307
F 2.393 1.986 4.036 -1.047 0.240 -0.436
C 1.306 -0.139 2.493 3.680 -2.579 5.224
C 0.890 -1.105 1.666 0.542 -1.757 -1.374
C -1.552 -0.744 -3.536 2.267 5.025 -1.195
F -0.791 -1.396 -4.452 0.525 -1.250 -0.908
H 1.134 -0.303 -2.815 0.365 0.325 -0.413
H 0.157 1.178 -3.011 -0.344 -0.427 0.199
H 0.712 0.583 -1.424 -0.561 0.109 -0.110
H -1.255 -2.600 -2.037 0.065 0.256 -0.372
H -0.372 -2.867 0.126 0.008 -0.439 0.214
H -1.359 0.733 -0.207 1.787 -0.735 2.667
H -0.730 2.363 1.539 -0.135 1.074 0.330
H 2.056 -0.395 3.399 -1.547 0.487 -2.378
H 1.339 -2.129 1.718 -0.554 1.115 -0.252
H -2.495 -1.184 -3.499 -1.289 -1.045 0.873
H -1.677 0.318 -4.056 -0.037 -1.852 1.450

## CP(C)(=O)CCCC(N)=O

Energy above the relaxed shape: 2.078 eV

24
positions, forces
C -2.213 0.601 -0.789 -4.404 -0.719 -2.472
P -1.103 0.475 0.452 2.977 -4.090 5.157
C -1.437 1.738 1.644 -3.823 2.931 -0.516
O -1.061 -0.911 1.191 -0.439 2.789 -1.912
C 0.540 0.898 -0.114 -2.040 1.939 -5.808
C 0.999 0.041 -1.417 -1.015 0.632 1.161
C 1.108 -1.453 -1.085 0.025 0.457 -0.489
C 2.117 -1.656 0.078 -1.122 1.406 -8.384
N 1.598 -1.938 1.147 -1.854 -2.232 9.703
O 3.268 -1.509 -0.176 3.771 0.428 -0.092
H -2.072 -0.155 -1.591 -0.041 0.199 0.794
H -2.190 1.537 -1.311 0.108 0.742 -0.059
H -3.304 0.481 -0.366 2.133 0.093 -0.751
H -2.520 1.658 2.140 2.347 -0.273 -1.025
H -0.714 1.810 2.424 0.567 -0.070 0.363
H -1.533 2.775 1.079 0.507 -1.849 1.132
H 0.531 2.022 -0.464 0.077 -1.936 0.844
H 1.198 0.774 0.633 2.333 -0.386 2.725
H 0.289 0.193 -2.275 0.563 -0.004 0.867
H 1.977 0.408 -1.726 -0.050 0.004 0.048
H 0.140 -1.885 -0.857 -0.208 0.048 0.117
H 1.452 -1.885 -2.027 0.352 -0.464 0.426
H 2.301 -2.023 1.932 -1.414 0.039 -1.106
H 0.596 -1.933 1.401 0.650 0.312 -0.723